## Geometry (computed, gas phase, Å, at the energy minimum)

34
C11H17N3OS2
C -0.8762 -0.1078 1.6673
N 0.6804 -1.6413 -0.0764
H -2.4344 2.2806 0.0756
H -0.7938 -2.1107 2.4533
H -2.2668 -1.7794 1.5687
H 5.3902 2.7981 -1.9323
C -2.0087 0.6775 2.3324
H 1.4732 0.2574 -0.1148
H 1.9849 -0.8020 -3.7306
C 4.7177 1.9561 -1.9110
C -1.1886 -1.6135 1.5651
H 2.1215 -1.6049 -2.1503
H -0.4496 -3.3150 0.4316
C -0.6094 0.4900 0.2900
C 0.5469 -0.2380 -0.4044
C -2.8012 1.2467 0.0284
H -1.2670 -2.0992 -0.5406
H -1.6539 1.6859 2.5636
H -3.9614 1.4630 1.8210
C -3.2218 0.7744 1.4091
N 4.7073 1.0929 -0.9409
S 0.3667 0.0079 -2.2095
H -3.6274 1.2067 -0.6778
S 3.5769 1.6521 -3.1554
H -0.3307 1.5477 0.3935
H -3.7063 -0.1983 1.3123
C 1.9967 -0.6476 -2.6541
C 3.1040 0.2607 -2.2493
N 3.7720 0.1106 -1.1396
O -1.7804 0.4188 -0.5087
C -0.5906 -2.2430 0.3017
H 0.0366 0.0242 2.2553
H -2.2842 0.2094 3.2793
H 1.3774 -1.7600 0.6472

Structure: c1nnc(CS[C@@H]2NCC[C@@H]3CCCO[C@@H]32)s1

34
C11H17N3OS2
H 2.0187 0.5765 -2.0831
H 1.2538 1.1494 1.3828
C -1.4817 1.4381 1.7265
H -0.7099 -2.4865 -0.7706
C 0.1320 -2.5036 -1.4595
H -1.5024 2.4015 2.2393
C -0.6473 1.5376 0.4556
H -1.0899 2.3018 -0.1957
O -2.0607 -0.1280 -0.6130
C -0.7250 0.2126 -0.3009
C 0.0727 0.3126 -1.5929
H -0.3922 1.0929 -2.2160
H 0.0578 -3.4046 -2.0681
N 2.6617 -2.4307 1.1634
C 1.5857 1.9150 -0.5888
N 1.4549 0.6151 -1.2443
H 2.6445 2.0967 -0.4083
S -0.0136 -1.1516 -2.6519
N 1.3981 -2.4236 0.6333
C 1.3930 -2.5107 -0.6647
H -2.3919 -1.1160 1.1659
H -3.8187 -0.6181 0.2359
H 1.2057 2.7329 -1.2202
H -3.4713 0.7855 2.2985
H 0.8741 2.8656 1.2099
C -2.8924 0.9672 1.3914
C 3.5704 -2.5307 0.2410
S 2.9660 -2.6180 -1.3622
H -3.4125 1.7339 0.8134
H 4.6245 -2.5550 0.4647
H -1.0062 0.7220 2.4042
H -0.2773 -0.5670 0.3301
C -2.8306 -0.3067 0.5675
C 0.8101 1.8937 0.7167

Structure: c1nnc(CS[C@@H]2NCC[C@@H]3CCCO[C@H]32)s1